## Tautomeric equilibria (calculated, isolated molecules, 298.15 K, machine-learned potential, ±0.02 eV)

tautomer A: tautomer B | ΔH (A to B) (eV) | ΔG (A to B) (eV)
- C=C(O)Oc1cnc(N(C)C)nc1: CC(=O)Oc1cnc(N(C)C)nc1 | -1.059 | -1.077
- CC(=O)Oc1cnc(=O)[nH]c1: CC(=O)Oc1cnc(O)nc1 | -0.176 | -0.169
- C=C(O)Oc1cnc(O)nc1: CC(=O)Oc1cnc(O)nc1 | -1.154 | -1.180
- C=C(O)Oc1cnc(=O)[nH]c1: CC(=O)Oc1cnc(O)nc1 | -1.252 | -1.258
- C=C(O)Oc1cnc(OC(C)=O)nc1: CC(=O)Oc1cnc(OC(C)=O)nc1 | -1.078 | -1.092
- C=C(O)Oc1ncc(OC(C)=O)cn1: CC(=O)Oc1cnc(OC(C)=O)nc1 | -0.942 | -0.988
- C=C(O)Oc1cnc(OC(=C)O)nc1: CC(=O)Oc1cnc(OC(C)=O)nc1 | -2.026 | -2.091
- C=C(O)Oc1cnc(S(C)(=O)=O)nc1: CC(=O)Oc1cnc(S(C)(=O)=O)nc1 | -1.120 | -1.143
- C=C(O)Oc1ncc(C#N)cn1: CC(=O)Oc1ncc(C#N)cn1 | -0.921 | -0.973
- C=C(O)Oc1ncc(C(C)(C)C)cn1: CC(=O)Oc1ncc(C(C)(C)C)cn1 | -0.964 | -1.006
- C=C(O)Oc1ncc(C(C)C)cn1: CC(=O)Oc1ncc(C(C)C)cn1 | -0.972 | -1.018
- C=C(O)Oc1ncc(C(N)=O)cn1: CC(=O)Oc1ncc(C(N)=O)cn1 | -0.959 | -1.001
- C=C(O)Oc1ncc(C(=N)O)cn1: CC(=O)Oc1ncc(C(N)=O)cn1 | -1.457 | -1.516
- CC(=O)Oc1ncc(C(=N)O)cn1: CC(=O)Oc1ncc(C(N)=O)cn1 | -0.500 | -0.513
- C=C(O)Oc1ncc(C2CC2)cn1: CC(=O)Oc1ncc(C2CC2)cn1 | -0.948 | -0.990
- C=C(O)Oc1ncc(C=O)cn1: CC(=O)Oc1ncc(C=O)cn1 | -0.899 | -0.952
- C=C(O)Oc1ncc(CN)cn1: CC(=O)Oc1ncc(CN)cn1 | -0.966 | -1.013